# Reaction thermochemistry, calculated (isolated molecules, 298.15 K, from a machine-learned potential, ±3 kJ/mol)

| reaction | ΔH (kJ/mol) | Gibbs energy of reaction (kJ/mol) | log10 K |
| --- | --- | --- | --- |
| CC(C)(C)CN=CCCN + C → CC(C)(C)C + CN=CCCN | 20 | 16 | -2.8 |
| CC(C)(C)CN=CCCN + C → CC + CC(C)CN=CCCN | 24 | 18 | -3.1 |
| CC(C)(C)CN=CCCN + ClCl → CC(C)(C)CN=CCC(N)Cl + Cl | -149 | -145 | 25.4 |
| CC(C)(C)CN=CCCN + [H][H] → CC(C)(C)CNCCCN | -76 | -39 | 6.9 |